# Calculated geometry (isolated molecules, Å, at the energy minimum)

## OC[C@@H](Br)Cc1ccncc1, C8H10BrNO

21
OC[C@@H](Br)Cc1ccncc1 C8H10BrNO
H -1.51 1.23 1.05
C -0.26 -0.64 -0.55
H 1.26 3.23 -0.06
C 1.41 -2.34 -0.23
C 1.08 -1.03 -0.58
H -2.25 -1.35 -0.11
H 2.44 -2.66 -0.25
N 0.52 -3.26 0.15
Br -1.47 3.39 -0.17
C -1.19 -1.60 -0.15
O 1.55 2.36 0.22
H -1.65 0.75 -1.39
H 0.91 0.86 1.41
H 0.39 2.47 1.94
C -0.77 1.63 0.35
C 0.55 1.83 1.07
H 0.04 1.21 -1.58
C -0.68 0.76 -0.90
H -1.47 -3.63 0.49
C -0.76 -2.87 0.18
H 1.85 -0.33 -0.88

Rotational constants (GHz): 1.986, 0.364, 0.325

## OC[C@@H](CB(O)O)c1ccco1, C7H11BO4

23
OC[C@@H](CB(O)O)c1ccco1 C7H11BO4
H 1.21 -0.77 -0.82
H -0.98 -0.58 1.99
C 0.84 0.65 0.69
C 2.23 1.47 2.17
C -0.11 -1.62 0.61
H 1.18 3.32 2.57
H -0.43 1.02 -1.61
H -1.63 0.32 -0.56
O -1.24 -1.31 1.42
H 3.13 1.42 2.76
C 1.25 2.38 2.05
H -0.61 -2.43 -3.39
C 0.36 -0.43 -0.23
C 0.33 1.85 1.08
H -0.43 -2.43 -0.05
H -2.83 -0.06 -2.77
O 2.00 0.40 1.36
C -0.74 0.08 -1.15
H 0.71 -1.99 1.22
O -2.26 -0.77 -3.07
H -0.57 2.30 0.72
O -0.28 -1.92 -2.65
B -1.12 -0.90 -2.32

Rotational constants (GHz): 1.853, 0.487, 0.465